# Calculated electron affinities of radicals (isolated molecules, 298.15 K, ±0.5 kcal/mol)

| radical | anion | electron affinity (kcal/mol) |
| --- | --- | --- |
| ClC1=N[N]N=N1 | Clc1nn[n-]n1 | 99.7 |
| COC(=O)[C](N)C#N | COC(=O)[C-](N)C#N | 46.2 |
| COC(=O)C([NH])C#N | COC(=O)C([NH-])C#N | 46.8 |
| [C]#CC1(C)CCCNC1 | [C-]#CC1(C)CCCNC1 | 72.0 |
| C#CC1(C)CCC[N]C1 | C#CC1(C)CCC[N-]C1 | 24.9 |